# Vibrations, calculated (isolated molecules, harmonic)

## N#CC/C=C/c1ccc(F)cc1, C10H8FN

Vibrational wavenumbers, cm⁻¹: 28, 60, 85, 150, 166, 208, 314, 354, 364, 384, 421, 438, 514, 526, 642, 649, 713, 792, 805, 827, 855, 870, 904, 958, 967, 977, 999, 1033, 1043, 1115, 1179, 1232, 1240, 1272, 1286, 1323, 1330, 1353, 1378, 1447, 1474, 1553, 1638, 1658, 1713, 2302, 3048, 3083, 3153, 3172, 3187, 3194, 3218, 3220
Zero-point energy: 95.5 kcal/mol
Entropy at 298.15 K (vibrations below 60 cm^-1 counted as 60): 429.9 J/(mol K)
Rotational constants (GHz): 3.239, 0.368, 0.332

## C=C(C)C[C@H](O)[C@H](O)CC(C)=O, C9H16O3

Vibrational wavenumbers, cm⁻¹: 43, 52, 85, 100, 100, 117, 163, 172, 191, 249, 271, 328, 373, 406, 423, 441, 446, 459, 482, 524, 593, 617, 661, 754, 810, 830, 860, 905, 922, 940, 972, 984, 1005, 1028, 1072, 1092, 1104, 1115, 1146, 1194, 1203, 1234, 1259, 1272, 1314, 1341, 1372, 1385, 1395, 1407, 1419, 1425, 1443, 1451, 1468, 1473, 1483, 1485, 1486, 1504, 1690, 1757, 2986, 3027, 3036, 3045, 3053, 3064, 3095, 3103, 3116, 3116, 3134, 3136, 3166, 3225, 3755, 3758
Zero-point energy: 151.7 kcal/mol
Entropy at 298.15 K (vibrations below 60 cm^-1 counted as 60): 490.3 J/(mol K)
Rotational constants (GHz): 1.665, 0.488, 0.440

## OCC[C@]12CCC[C@]13NCSC[C@]3(C(F)F)CNCC[C@@H]2C(F)F, C16H26F4N2OS

Vibrational wavenumbers, cm⁻¹: 56, 76, 91, 98, 102, 119, 137, 148, 157, 164, 180, 193, 202, 210, 224, 247, 271, 278, 286, 289, 301, 315, 334, 343, 356, 367, 390, 414, 434, 439, 490, 504, 516, 527, 546, 556, 576, 607, 660, 674, 688, 703, 719, 735, 753, 770, 800, 822, 830, 847, 853, 874, 885, 911, 940, 960, 971, 976, 994, 1009, 1025, 1039, 1053, 1056, 1069, 1073, 1083, 1096, 1110, 1117, 1123, 1132, 1143, 1152, 1161, 1167, 1177, 1194, 1201, 1227, 1236, 1248, 1255, 1263, 1269, 1282, 1285, 1296, 1300, 1313, 1319, 1326, 1337, 1338, 1349, 1359, 1363, 1374, 1381, 1384, 1388, 1412, 1419, 1428, 1433, 1457, 1470, 1475, 1480, 1481, 1493, 1498, 1503, 1513, 1514, 1528, 1531, 1533, 2970, 3029, 3055, 3059, 3068, 3073, 3076, 3077, 3082, 3086, 3087, 3088, 3094, 3101, 3105, 3119, 3125, 3133, 3134, 3136, 3143, 3162, 3168, 3560, 3575, 3850
Zero-point energy: 267.8 kcal/mol
Entropy at 298.15 K (vibrations below 60 cm^-1 counted as 60): 633.3 J/(mol K)
Rotational constants (GHz): 0.306, 0.202, 0.171

## OCC[C@]12CCC[C@]13NCSC[C@@]3(C(F)F)CNCC[C@H]2C(F)F, C16H26F4N2OS

Vibrational wavenumbers, cm⁻¹: 68, 74, 87, 98, 111, 123, 139, 149, 155, 176, 188, 199, 208, 225, 250, 260, 263, 274, 278, 306, 314, 324, 339, 345, 369, 377, 395, 412, 421, 462, 498, 503, 506, 530, 544, 558, 570, 584, 624, 640, 693, 700, 736, 741, 781, 792, 818, 829, 846, 852, 872, 884, 890, 919, 955, 961, 965, 972, 988, 1000, 1018, 1032, 1049, 1058, 1069, 1071, 1085, 1094, 1102, 1114, 1118, 1128, 1139, 1148, 1159, 1172, 1181, 1192, 1198, 1224, 1240, 1249, 1259, 1265, 1271, 1289, 1298, 1307, 1311, 1325, 1332, 1336, 1342, 1353, 1359, 1364, 1373, 1385, 1391, 1393, 1396, 1420, 1428, 1433, 1443, 1460, 1474, 1480, 1492, 1494, 1502, 1503, 1506, 1516, 1520, 1526, 1536, 1562, 2953, 3021, 3025, 3059, 3062, 3068, 3073, 3076, 3080, 3082, 3083, 3089, 3091, 3104, 3107, 3111, 3118, 3122, 3124, 3126, 3136, 3139, 3147, 3516, 3588, 3854
Zero-point energy: 268.2 kcal/mol
Entropy at 298.15 K (vibrations below 60 cm^-1 counted as 60): 626.9 J/(mol K)
Rotational constants (GHz): 0.335, 0.204, 0.187

## OCC[C@]12CCC[C@@]13NCSC[C@]3(C(F)F)CNCC[C@H]2C(F)F, C16H26F4N2OS

Vibrational wavenumbers, cm⁻¹: 78, 83, 91, 92, 111, 119, 140, 149, 162, 176, 194, 207, 210, 227, 242, 251, 261, 273, 283, 305, 312, 329, 336, 355, 357, 379, 402, 419, 433, 454, 466, 496, 502, 527, 544, 566, 582, 587, 655, 666, 686, 690, 718, 727, 751, 763, 802, 826, 835, 850, 863, 888, 908, 922, 937, 948, 964, 975, 988, 998, 1030, 1032, 1046, 1064, 1068, 1075, 1077, 1094, 1102, 1113, 1126, 1139, 1140, 1142, 1151, 1168, 1181, 1189, 1204, 1226, 1231, 1244, 1257, 1258, 1274, 1283, 1290, 1295, 1312, 1321, 1330, 1338, 1338, 1341, 1348, 1362, 1363, 1371, 1383, 1390, 1401, 1417, 1421, 1425, 1435, 1458, 1483, 1489, 1494, 1501, 1503, 1511, 1517, 1523, 1527, 1535, 1550, 1557, 3017, 3024, 3046, 3054, 3059, 3060, 3061, 3070, 3070, 3078, 3086, 3096, 3104, 3104, 3115, 3116, 3119, 3124, 3135, 3143, 3161, 3209, 3239, 3597, 3621, 3852
Zero-point energy: 268.6 kcal/mol
Entropy at 298.15 K (vibrations below 60 cm^-1 counted as 60): 624.9 J/(mol K)
Rotational constants (GHz): 0.322, 0.209, 0.196